**Geometry, computed (gas phase, Å, at the energy minimum)**

20
C6H10NOPS
S -2.5788 -1.1338 -2.2976
H -0.9786 1.3409 1.0742
C -3.2288 -1.3638 -0.7339
C -1.3165 -0.1399 -1.6976
H 3.0421 -1.0001 -0.2477
H 1.3309 -1.1577 0.2084
P 1.9985 1.1587 -0.2075
H 1.7924 -0.8917 -1.4897
N -0.4829 0.6799 0.4864
C -1.4007 -0.0051 -0.3422
H 3.3113 0.8849 1.7830
H 2.1520 2.1995 1.9750
C 2.2798 1.1864 1.5973
O 0.3743 1.5036 -0.3185
C -2.5033 -0.7132 0.2201
H -2.7298 -0.7399 1.2750
C 2.0301 -0.6503 -0.4555
H -0.5948 0.3059 -2.3572
H -4.1056 -1.9717 -0.5924
H 1.6084 0.5073 2.1204

Structure: CP(C)ONc1ccsc1